Calculated conformers (gas phase, atoms numbered as in the SMILES, hydrogens last, ±0.004 eV)

CC(=O)C[C@H](N)c1ccccc1

conformer	shape	energy above the lowest (eV)
1	C1-C2-C4-C5 173°; C2-C4-C5-N6 -63°; C4-C5-N6-H19 70°; C4-C5-C7-C8 79°	0.000
2	C1-C2-C4-C5 -113°; C2-C4-C5-N6 -179°; C4-C5-N6-H19 61°; C4-C5-C7-C8 -98°	0.051
3	C1-C2-C4-C5 143°; C2-C4-C5-N6 68°; C4-C5-N6-H19 -176°; C4-C5-C7-C8 93°; hydrogen bond N6-H···O3 2.17 Å	0.086
4	C1-C2-C4-C5 -52°; C2-C4-C5-N6 -51°; C4-C5-N6-H19 -54°; C4-C5-C7-C8 71°	0.102
5	C1-C2-C4-C5 -118°; C2-C4-C5-N6 -173°; C4-C5-N6-H19 -177°; C4-C5-C7-C8 -100°	0.103

COC(=O)CC(=O)N(C)CC(C)(C)C

conformer	shape	energy above the lowest (eV)
1	C1-O2-C3-O4 -2°; O2-C3-C5-C6 -74°; C3-C5-C6-O7 105°; C5-C6-N8-C9 -15°; C6-N8-C10-C11 -98°	0.000
2	C1-O2-C3-O4 1°; O2-C3-C5-C6 177°; C3-C5-C6-O7 -105°; C5-C6-N8-C9 -14°; C6-N8-C10-C11 -100°	0.005
3	C1-O2-C3-O4 0°; O2-C3-C5-C6 165°; C3-C5-C6-O7 -102°; C5-C6-N8-C9 -15°; C6-N8-C10-C11 -100°	0.005
4	C1-O2-C3-O4 -6°; O2-C3-C5-C6 -78°; C3-C5-C6-O7 -11°; C5-C6-N8-C9 4°; C6-N8-C10-C11 97°	0.030
5	C1-O2-C3-O4 -6°; O2-C3-C5-C6 -88°; C3-C5-C6-O7 9°; C5-C6-N8-C9 -4°; C6-N8-C10-C11 -97°	0.031